Computed enthalpies of isomers (gas phase, 298.15 K, ±0.8 kJ/mol)

C15H22N4O

{"isomer": "O=C(C[C@H]1CN[C@H]2CCC[C@@H]2C1)[C@H]1CNc2nc[nH]c21", "enthalpy_above_the_lowest_of_these_kj_per_mol": 2.8}
{"isomer": "O=C(C[C@H]1CN[C@H]2CCC[C@H]2C1)[C@H]1CNc2nc[nH]c21", "enthalpy_above_the_lowest_of_these_kj_per_mol": 11.4}
{"isomer": "O=C(C[C@H]1CN[C@H]2CCC[C@@H]2C1)[C@@H]1CNc2nc[nH]c21", "enthalpy_above_the_lowest_of_these_kj_per_mol": 4.4}
{"isomer": "O=C(C[C@H]1CN[C@H]2CCC[C@H]2C1)[C@@H]1CNc2nc[nH]c21", "enthalpy_above_the_lowest_of_these_kj_per_mol": 0.0}

C4H6O2S

{"isomer": "C[S@](=O)/C=C\\C=O", "enthalpy_above_the_lowest_of_these_kj_per_mol": 11.9}
{"isomer": "C[S@](=O)/C=C/C=O", "enthalpy_above_the_lowest_of_these_kj_per_mol": 0.0}

C6H13NO2

{"isomer": "C/N=C(\\CCCO)OC", "enthalpy_above_the_lowest_of_these_kj_per_mol": 0.0}
{"isomer": "C/N=C(/CCCO)OC", "enthalpy_above_the_lowest_of_these_kj_per_mol": 12.1}

C7H10N2O2

{"isomer": "COC[C@H]1NC(=O)[C@@H]1CC#N", "enthalpy_above_the_lowest_of_these_kj_per_mol": 0.0}
{"isomer": "COC[C@H]1NC(=O)[C@H]1CC#N", "enthalpy_above_the_lowest_of_these_kj_per_mol": 4.4}